Calculated conformers (isolated molecules, atoms numbered as in the SMILES, hydrogens last, from a machine-learned potential, ±0.1 kcal/mol):

**CC(C)[C@@H]1CC[C@H](N)[C@@H](C#N)C1**

conformer: shape | ΔE (kcal/mol)
- 1: C1-C2-C4-C5 -56°; C6-C7-N8-H26 170°; C2 on C4 equatorial; N8 on C7 axial; C10 on C9 axial | 0.00
- 2: C1-C2-C4-C5 -66°; C6-C7-N8-H26 -47°; C2 on C4 equatorial; N8 on C7 axial; C10 on C9 axial | 0.56
- 3: C1-C2-C4-C5 -157°; C6-C7-N8-H26 180°; C2 on C4 axial; N8 on C7 equatorial; C10 on C9 equatorial | 3.37
- 4: C1-C2-C4-C5 58°; C6-C7-N8-H26 -180°; C2 on C4 axial; N8 on C7 equatorial; C10 on C9 equatorial | 3.55
- 5: C1-C2-C4-C5 -55°; C6-C7-N8-H26 179° | 4.32

**CC(C)[C@@H]1CC[C@H](N)[C@H](C#N)C1**

- 1: C1-C2-C4-C5 67°; C6-C7-N8-H26 176°; C2 on C4 equatorial; N8 on C7 axial; C10 on C9 equatorial | 0.00
- 2: C1-C2-C4-C5 -67°; C6-C7-N8-H26 176°; C2 on C4 equatorial; N8 on C7 axial; C10 on C9 equatorial | 0.01
- 3: C1-C2-C4-C5 180°; C6-C7-N8-H26 176°; C2 on C4 equatorial; N8 on C7 axial; C10 on C9 equatorial | 0.02
- 4: C1-C2-C4-C5 68°; C6-C7-N8-H26 -43°; C2 on C4 equatorial; N8 on C7 axial; C10 on C9 equatorial | 2.52
- 5: C1-C2-C4-C5 -67°; C6-C7-N8-H26 76°; C2 on C4 equatorial; N8 on C7 axial; C10 on C9 equatorial | 2.52

**CCOc1cc(C(F)(F)F)c2cnccc2c1**

- 1: C1-C2-O3-C4 -180°; C2-O3-C4-C5 180°; C5-C6-C7-F8 120° | 0.00
- 2: C1-C2-O3-C4 80°; C2-O3-C4-C5 -180°; C5-C6-C7-F8 121° | 1.22
- 3: C1-C2-O3-C4 180°; C2-O3-C4-C5 0°; C5-C6-C7-F8 0° | 1.68
- 4: C1-C2-O3-C4 76°; C2-O3-C4-C5 6°; C5-C6-C7-F8 1° | 2.64

**O=C(O)[C@@H]1CC(=O)N(C(=O)O)C1**

- 1: O1-C2-O3-H13 0°; O1-C2-C4-C5 10°; C6-N8-C9-O10 -175°; N8-C9-O11-H17 -2°; hydrogen bond O11-H···O7 1.71 Å | 0.00
- 2: O1-C2-O3-H13 1°; O1-C2-C4-C5 10°; C6-N8-C9-O10 177°; N8-C9-O11-H17 2°; hydrogen bond O11-H···O7 1.71 Å | 0.10
- 3: O1-C2-O3-H13 -1°; O1-C2-C4-C5 99°; C6-N8-C9-O10 -177°; N8-C9-O11-H17 -2°; hydrogen bond O11-H···O7 1.71 Å | 0.38
- 4: O1-C2-O3-H13 -1°; O1-C2-C4-C5 -130°; C6-N8-C9-O10 178°; N8-C9-O11-H17 1°; hydrogen bond O11-H···O7 1.71 Å | 1.05
- 5: O1-C2-O3-H13 -178°; O1-C2-C4-C5 17°; C6-N8-C9-O10 -176°; N8-C9-O11-H17 -2°; hydrogen bond O11-H···O7 1.71 Å | 5.82